# Bond dissociation enthalpies (calculated, gas phase, 298.15 K, machine-learned potential, ±0.5 kcal/mol)

## CN(C)C1CCC(O)C1

| bond | radicals formed | bond dissociation enthalpy (kcal/mol) |
| --- | --- | --- |
| C-N | [CH3] + C[N]C1CCC(O)C1 | 76.9 |
| C-N | C[N]C + OC1C[CH]CC1 | 78.2 |
| C-H | CN(C)[C]1CCC(O)C1 + [H] | 90.9 |
| C-O | CN(C)C1C[CH]CC1 + [OH] | 94.2 |
| C-H | [CH2]N(C)C1CCC(O)C1 + [H] | 94.4 |
| C-H | CN(C)C1CC[C](O)C1 + [H] | 95.0 |
| C-H | CN(C)C1[CH]CC(O)C1 + [H] | 96.1 |
| C-H | CN(C)C1C[CH]C(O)C1 + [H] | 97.6 |
| C-H | CN(C)C1[CH]C(O)CC1 + [H] | 100.8 |
| O-H | CN(C)C1CCC([O])C1 + [H] | 106.2 |

## CN(C)C1CCC(OC(F)(F)F)C1

| bond | radicals formed | bond dissociation enthalpy (kcal/mol) |
| --- | --- | --- |
| C-N | C[N]C + FC(F)(F)OC1C[CH]CC1 | 76.9 |
| C-N | [CH3] + C[N]C1CCC(OC(F)(F)F)C1 | 78.3 |
| C-H | CN(C)[C]1CCC(OC(F)(F)F)C1 + [H] | 90.3 |
| C-H | [CH2]N(C)C1CCC(OC(F)(F)F)C1 + [H] | 93.2 |
| C-H | CN(C)C1C[CH]C(OC(F)(F)F)C1 + [H] | 97.2 |
| C-H | CN(C)C1CC[C](OC(F)(F)F)C1 + [H] | 97.4 |
| C-O | CN(C)C1C[CH]CC1 + [O]C(F)(F)F | 97.8 |
| C-H | CN(C)C1[CH]CC(OC(F)(F)F)C1 + [H] | 98.2 |
| C-H | CN(C)C1[CH]C(OC(F)(F)F)CC1 + [H] | 99.0 |
| C-O | CN(C)C1CCC([O])C1 + F[C](F)F | 104.9 |
| C-F | CN(C)C1CCC(O[C](F)F)C1 + [F] | 127.6 |

## CN(C)C1CCC(S(C)(=O)=O)C1

| bond | radicals formed | bond dissociation enthalpy (kcal/mol) |
| --- | --- | --- |
| C-S | CN(C)C1C[CH]CC1 + C[S](=O)=O | 70.6 |
| C-S | CN(C)C1CCC([S](=O)=O)C1 + [CH3] | 71.6 |
| C-N | [CH3] + C[N]C1CCC(S(C)(=O)=O)C1 | 77.7 |
| C-N | C[N]C + CS(=O)(=O)C1C[CH]CC1 | 78.4 |
| C-H | CN(C)[C]1CCC(S(C)(=O)=O)C1 + [H] | 90.9 |
| C-H | [CH2]N(C)C1CCC(S(C)(=O)=O)C1 + [H] | 93.1 |
| C-H | CN(C)C1CC[C](S(C)(=O)=O)C1 + [H] | 96.4 |
| C-H | CN(C)C1[CH]C(S(C)(=O)=O)CC1 + [H] | 97.2 |
| C-H | CN(C)C1C[CH]C(S(C)(=O)=O)C1 + [H] | 97.4 |
| C-H | CN(C)C1[CH]CC(S(C)(=O)=O)C1 + [H] | 99.1 |
| C-H | [CH2]S(=O)(=O)C1CCC(N(C)C)C1 + [H] | 104.6 |

## CN(C)C1CCC([SiH3])C1

| bond | radicals formed | bond dissociation enthalpy (kcal/mol) |
| --- | --- | --- |
| C-N | C[N]C + [SiH3]C1C[CH]CC1 | 76.6 |
| C-N | [CH3] + C[N]C1CCC([SiH3])C1 | 78.2 |
| C-Si | CN(C)C1C[CH]CC1 + [SiH3] | 80.7 |
| C-H | CN(C)[C]1CCC([SiH3])C1 + [H] | 90.1 |
| C-H | CN(C)C1CC[C]([SiH3])C1 + [H] | 91.8 |
| Si-H | CN(C)C1CCC([SiH2])C1 + [H] | 92.3 |
| C-H | [CH2]N(C)C1CCC([SiH3])C1 + [H] | 92.9 |
| C-H | CN(C)C1C[CH]C([SiH3])C1 + [H] | 95.0 |
| C-H | CN(C)C1[CH]C([SiH3])CC1 + [H] | 96.3 |
| C-H | CN(C)C1[CH]CC([SiH3])C1 + [H] | 97.7 |

## CN(C)C1CCCC1

| bond | radicals formed | bond dissociation enthalpy (kcal/mol) |
| --- | --- | --- |
| C-N | C[N]C + [CH]1CCCC1 | 76.3 |
| C-N | [CH3] + C[N]C1CCCC1 | 77.8 |
| C-H | CN(C)[C]1CCCC1 + [H] | 89.9 |
| C-H | [CH2]N(C)C1CCCC1 + [H] | 92.7 |
| C-H | CN(C)C1C[CH]CC1 + [H] | 95.9 |
| C-H | CN(C)C1[CH]CCC1 + [H] | 97.4 |

## COC(=O)C1CCC(B(O)O)C1

| bond | radicals formed | bond dissociation enthalpy (kcal/mol) |
| --- | --- | --- |
| C-O | [CH3] + [O]C(=O)C1CCC(B(O)O)C1 | 90.9 |
| C-H | COC(=O)C1CC[C](B(O)O)C1 + [H] | 92.4 |
| C-H | COC(=O)[C]1CCC(B(O)O)C1 + [H] | 93.0 |
| C-C | CO[C]=O + OB(O)C1C[CH]CC1 | 94.6 |
| C-H | COC(=O)C1[CH]C(B(O)O)CC1 + [H] | 96.2 |
| C-H | COC(=O)C1C[CH]C(B(O)O)C1 + [H] | 97.3 |
| C-H | COC(=O)C1[CH]CC(B(O)O)C1 + [H] | 97.9 |
| C-H | [CH2]OC(=O)C1CCC(B(O)O)C1 + [H] | 99.3 |
| C-B | COC(=O)C1C[CH]CC1 + O[B]O | 102.1 |
| C-O | C[O] + O=[C]C1CCC(B(O)O)C1 | 104.0 |
| O-H | COC(=O)C1CCC(B([O])O)C1 + [H] | 114.4 |
| B-O | COC(=O)C1CCC([B]O)C1 + [OH] | 149.8 |

## COC(=O)C1CCC(Br)C1

| bond | radicals formed | bond dissociation enthalpy (kcal/mol) |
| --- | --- | --- |
| C-Br | COC(=O)C1C[CH]CC1 + [Br] | 69.6 |
| C-O | [CH3] + [O]C(=O)C1CCC(Br)C1 | 87.8 |
| C-H | COC(=O)[C]1CCC(Br)C1 + [H] | 89.7 |
| C-C | CO[C]=O + BrC1C[CH]CC1 | 90.9 |
| C-H | COC(=O)C1C[CH]C(Br)C1 + [H] | 94.5 |
| C-H | COC(=O)C1[CH]C(Br)CC1 + [H] | 94.6 |
| C-H | COC(=O)C1CC[C](Br)C1 + [H] | 96.9 |
| C-H | COC(=O)C1[CH]CC(Br)C1 + [H] | 97.7 |
| C-H | [CH2]OC(=O)C1CCC(Br)C1 + [H] | 99.4 |
| C-O | C[O] + O=[C]C1CCC(Br)C1 | 100.7 |

## COC(=O)C1CCC(C#N)C1

| bond | radicals formed | bond dissociation enthalpy (kcal/mol) |
| --- | --- | --- |
| C-O | [CH3] + N#CC1CCC(C([O])=O)C1 | 88.3 |
| C-H | COC(=O)C1CC[C](C#N)C1 + [H] | 89.0 |
| C-H | COC(=O)[C]1CCC(C#N)C1 + [H] | 89.9 |
| C-C | CO[C]=O + N#CC1C[CH]CC1 | 90.4 |
| C-H | COC(=O)C1[CH]CC(C#N)C1 + [H] | 96.9 |
| C-H | COC(=O)C1C[CH]C(C#N)C1 + [H] | 98.0 |
| C-H | COC(=O)C1[CH]C(C#N)CC1 + [H] | 98.5 |
| C-H | [CH2]OC(=O)C1CCC(C#N)C1 + [H] | 99.7 |
| C-O | C[O] + N#CC1CCC([C]=O)C1 | 101.0 |
| C-C | COC(=O)C1C[CH]CC1 + [C]#N | 117.9 |